## Calculated conformers of Cc1ccc(/C=C/OCCCl)cc1 (gas phase, atoms numbered as in the SMILES, hydrogens last, ±0.004 eV)

conformer,shape,relative energy (eV)
1,C4-C5-C6-C7 157°; C6-C7-O8-C9 -1°; C7-O8-C9-C10 -178°; O8-C9-C10-Cl11 -180°,0.000
2,C4-C5-C6-C7 30°; C6-C7-O8-C9 4°; C7-O8-C9-C10 178°; O8-C9-C10-Cl11 -67°,0.027
3,C4-C5-C6-C7 158°; C6-C7-O8-C9 -2°; C7-O8-C9-C10 -79°; O8-C9-C10-Cl11 178°,0.039
4,C4-C5-C6-C7 22°; C6-C7-O8-C9 -156°; C7-O8-C9-C10 79°; O8-C9-C10-Cl11 -178°,0.066
5,C4-C5-C6-C7 -23°; C6-C7-O8-C9 2°; C7-O8-C9-C10 78°; O8-C9-C10-Cl11 65°,0.075